**Electron affinities of radicals (computed, gas phase, 298.15 K, machine-learned potential, ±0.5 kcal/mol)**

radical	anion	electron affinity (kcal/mol)
[NH]Cc1ccc(Cc2ccccc2)c(O)c1	[NH-]Cc1ccc(Cc2ccccc2)c(O)c1	25.4
O=C1CC[C]1S	O=C1CC[C-]1S	42.6
O=C(O)[CH]NC(=O)NCCl	O=C(O)[CH-]NC(=O)NCCl	46.4
[CH2]C(=O)ON=C[SiH3]	[CH2-]C(=O)ON=C[SiH3]	49.7
[CH2]C(=O)c1csc(S)n1	[CH2-]C(=O)c1csc(S)n1	50.4
O=C1[CH]CC1S	O=C1[CH-]CC1S	51.0
COC(C[O])CC(F)F	COC(C[O-])CC(F)F	54.3
O=C1CCC1[S]	O=C1CCC1[S-]	57.2
C[CH]C(=O)C(=O)c1ccc(C(F)(F)F)cc1	C[CH-]C(=O)C(=O)c1ccc(C(F)(F)F)cc1	57.9
NCc1ccc(Cc2ccccc2)c([O])c1	NCc1ccc(Cc2ccccc2)c([O-])c1	58.2
CCC1CCC(C)C([N]C(=O)Nc2noc(P(C)C)n2)C1	CCC1CCC(C)C([N-]C(=O)Nc2noc(P(C)C)n2)C1	70.7
CC(=O)c1csc([S])n1	CC(=O)c1csc([S-])n1	70.8
CCC1CCC(C)C(NC(=O)[N]c2noc(P(C)C)n2)C1	CCC1CCC(C)C(NC(=O)[N-]c2noc(P(C)C)n2)C1	71.8
O=C(O)C[N]C(=O)NCCl	O=C(O)C[N-]C(=O)NCCl	87.2
O=C(O)CNC(=O)[N]CCl	O=C(O)CNC(=O)[N-]CCl	88.2
[O]C(=O)CNC(=O)NCCl	O=C([O-])CNC(=O)NCCl	99.2